Bond dissociation enthalpies of CC1SNCC1C#N (calculated, gas phase, 298.15 K, machine-learned potential, ±0.5 kcal/mol):

bond: radicals formed | bond dissociation enthalpy (kcal/mol)
- N-H: CC1S[N]CC1C#N + [H] | 79.7
- C-C: [CH3] + N#CC1[CH]SNC1 | 82.5
- C-H: CC1SNC[C]1C#N + [H] | 90.2
- C-H: C[C]1SNCC1C#N + [H] | 91.2
- C-H: CC1SN[CH]C1C#N + [H] | 95.8
- C-H: [CH2]C1SNCC1C#N + [H] | 100.5
- C-C: CC1[CH]CNS1 + [C]#N | 118.2